**Computed tautomers (gas phase, 298.15 K, ±1.5 kJ/mol)**

tautomer A,tautomer B,ΔH (A to B) (kJ/mol),ΔG (A to B) (kJ/mol)
O=NC(O)CC(F)F,O=C(CC(F)F)NO,-100.9,-100.9
ON=C(O)CC(F)F,O=C(CC(F)F)NO,-7.1,-7.0
ONC(O)=CC(F)F,O=C(CC(F)F)NO,-87.1,-88.4
O=NC(O)CC1CC1,O=C(CC1CC1)NO,-100.8,-101.8
ON=C(O)CC1CC1,O=C(CC1CC1)NO,-5.0,-4.4
ONC(O)=CC1CC1,O=C(CC1CC1)NO,-89.2,-89.8
O=NC(O)CCCO,O=C(CCCO)NO,-107.1,-107.0
OCCC=C(O)NO,O=C(CCCO)NO,-86.5,-86.0
OCCCC(O)=NO,O=C(CCCO)NO,-7.9,-7.4
ONC(O)=CF,O=C(CF)NO,-105.2,-105.4
O=NC(O)CF,O=C(CF)NO,-107.2,-107.3
ON=C(O)CF,O=C(CF)NO,-14.1,-14.2
O=NC(O)C=[N+]([O-])O,O=C(C[N+](=O)[O-])NO,-150.3,-150.8
O=C(C=[N+]([O-])O)NO,O=C(C[N+](=O)[O-])NO,-27.0,-28.0
O=[N+]([O-])C=C(O)NO,O=C(C[N+](=O)[O-])NO,-35.2,-39.7
O=NC(O)C[N+](=O)[O-],O=C(C[N+](=O)[O-])NO,-98.3,-99.7
ONC(O)=C[SiH3],O=C(C[SiH3])NO,-80.8,-81.8
ON=C(O)C[SiH3],O=C(C[SiH3])NO,-8.5,-8.0
O=NC(O)C[SiH3],O=C(C[SiH3])NO,-108.1,-107.5